**Calculated reaction energies (gas phase, 298.15 K, machine-learned potential, ±4 kJ/mol)**

reaction                                                                                                                ΔH (kJ/mol)
CC(=O)Oc1ccc(C(C)C)cc1C(C)=O + nitric acid (O[N+](=O)[O-]) -> CC(=O)Oc1cc([N+](=O)[O-])c(C(C)C)cc1C(C)=O + water (O)    -109.2
CC(=O)Oc1ccc(C(C)C)cc1C(C)=O + water (O) -> acetic acid (CC(=O)O) + CC(=O)c1cc(C(C)C)ccc1O                              -42.5
CC(=O)Oc1ccc(C(C)C)cc1CO + methane (C) -> CC(=O)Oc1ccc(C(C)C)cc1C + methanol (CO)                                       26.3
CC(=O)Oc1ccc(C(C)C)cc1CO + chlorine (ClCl) -> CC(=O)Oc1ccc(C(C)C)cc1C(O)Cl + hydrogen chloride (Cl)                     -133.4
CC(=O)Oc1ccc(C(F)(F)F)c(CN)c1 + methane (C) -> CC(=O)Oc1ccc(C(F)(F)F)c(C)c1 + methylamine (CN)                          16.5
CC(=O)Oc1ccc(C(F)(F)F)c(CN)c1 + nitric acid (O[N+](=O)[O-]) -> CC(=O)Oc1cc(CN)c(C(F)(F)F)c([N+](=O)[O-])c1 + water (O)  -80.5
CC(=O)Oc1ccc(C(F)(F)F)cc1S + methane (C) -> CC(=O)Oc1ccc(C)cc1S + fluoroform (FC(F)F)                                   18.3
CC(=O)Oc1ccc(C(F)(F)F)cc1S + chlorine (ClCl) -> CC(=O)Oc1c(S)cc(C(F)(F)F)cc1Cl + hydrogen chloride (Cl)                 -112.9
CC(=O)Oc1ccc(CO)c(OC(C)=O)c1 + methane (C) -> ethane (CC) + CC(=O)Oc1cc(OC=O)ccc1CO                                     43.2
CC(=O)Oc1ccc(CO)c(OC(C)=O)c1 + chlorine (ClCl) -> CC(=O)Oc1ccc(C(O)Cl)c(OC(C)=O)c1 + hydrogen chloride (Cl)             -129.8
CC(=O)Oc1ccc(Cl)cc1S(C)(=O)=O + chlorine (ClCl) -> CS(=O)(=O)c1cc(Cl)ccc1OC(=O)CCl + hydrogen chloride (Cl)             -95.9
CC(=O)Oc1ccc(Cl)cc1S(C)(=O)=O + water (O) -> acetic acid (CC(=O)O) + CS(=O)(=O)c1cc(Cl)ccc1O                            -26.9
CC(=O)Oc1ccc(F)c(C(N)=O)c1 + chlorine (ClCl) -> NC(=O)c1cc(OC(=O)CCl)ccc1F + hydrogen chloride (Cl)                     -94.2
CC(=O)Oc1ccc(F)c(C(N)=O)c1 + nitric acid (O[N+](=O)[O-]) -> CC(=O)Oc1cc(C(N)=O)c(F)c([N+](=O)[O-])c1 + water (O)        -89.9
CC(=O)Oc1ccc(N)cc1Br + chlorine (ClCl) -> CC(=O)Oc1ccc(N)c(Cl)c1Br + hydrogen chloride (Cl)                             -117.1
CC(=O)Oc1ccc(N)cc1Br + hydrogen chloride (Cl) -> CC(=O)Oc1ccc(N)cc1Cl + hydrogen bromide (Br)                           5.5